Proton affinities, calculated (gas phase, 298.15 K, ±2 kJ/mol)

CC(C)c1cc(C(=O)O)cc(C=O)n1:

ion formed: atom, proton affinity (kJ/mol)
CC(C)c1cc(C(=O)O)cc(C=O)[nH+]1: N, 923
CC(C)c1cc(C(=O)O)cc(C=[OH+])n1: O, 844
CC(C)c1cc(C(O)=[OH+])cc(C=O)n1: O, 789

CC(C)c1cc(C(=O)O)cc(CN)n1:

CC(C)c1cc(C(=O)O)cc(CN)[nH+]1: N, 981
CC(C)c1cc(C(=O)O)cc(C[NH3+])n1: N, 950
CC(C)c1cc(C(O)=[OH+])cc(CN)n1: O, 825